Enthalpies of isomers of C11H20 (computed, gas phase, 298.15 K, ±0.2 kcal/mol)

isomer,relative enthalpy (kcal/mol)
CC(C)(C)[C@@]12CCC[C@H]1CC2,33.0
CC(C)(C)[C@@]12CCC[C@@H]1CC2,0.0